# Calculated conformers (gas phase, atoms numbered as in the SMILES, hydrogens last, ±0.004 eV)

## O=S(=O)(N[C@H]1O[C@H]2CCC[C@H]2O1)c1nnn[nH]1

conformer	shape	ΔE (eV)
1	O1-S2-N4-C5 -43°; S2-N4-C5-O6 -176°; O1-S2-C13-N14 172°	0.000
2	O1-S2-N4-C5 41°; S2-N4-C5-O6 58°; O1-S2-C13-N14 -174°	0.009
3	O1-S2-N4-C5 -42°; S2-N4-C5-O6 -178°; O1-S2-C13-N14 171°	0.017
4	O1-S2-N4-C5 176°; S2-N4-C5-O6 141°; O1-S2-C13-N14 179°	0.072
5	O1-S2-N4-C5 41°; S2-N4-C5-O6 56°; O1-S2-C13-N14 -173°	0.097

## O=S(=O)(N[C@@H]1O[C@@H]2NCC[C@@H]12)[C@H]1C[C@H]2CCNC[C@H]2S1

conformer	shape	ΔE (eV)
1	O1-S2-N4-C5 -47°; S2-N4-C5-O6 -82°; O1-S2-C12-C13 -179°; C13 on C14 equatorial; S20 on C19 axial	0.000
2	O1-S2-N4-C5 178°; S2-N4-C5-O6 50°; O1-S2-C12-C13 -56°; C13 on C14 axial; S20 on C19 equatorial	0.065
3	O1-S2-N4-C5 -38°; S2-N4-C5-O6 -106°; O1-S2-C12-C13 -68°; C13 on C14 equatorial; S20 on C19 axial	0.068
4	O1-S2-N4-C5 147°; S2-N4-C5-O6 -110°; O1-S2-C12-C13 51°; C13 on C14 equatorial; S20 on C19 axial	0.096
5	O1-S2-N4-C5 -141°; S2-N4-C5-O6 69°; O1-S2-C12-C13 74°; C13 on C14 axial; S20 on C19 equatorial	0.156

## O=S(=O)(N[C@@H]1O[C@@H]2NCC[C@H]12)[C@@H]1C[C@@H]2CCNC[C@@H]2S1

conformer	shape	ΔE (eV)
1	O1-S2-N4-C5 13°; S2-N4-C5-O6 -121°; O1-S2-C12-C13 56°; C13 on C14 axial; S20 on C19 equatorial	0.000
2	O1-S2-N4-C5 -168°; S2-N4-C5-O6 -112°; O1-S2-C12-C13 -60°	0.063
3	O1-S2-N4-C5 -165°; S2-N4-C5-O6 -116°; O1-S2-C12-C13 -57°	0.067
4	O1-S2-N4-C5 5°; S2-N4-C5-O6 -97°; O1-S2-C12-C13 -178°; C13 on C14 axial; S20 on C19 equatorial	0.112
5	O1-S2-N4-C5 12°; S2-N4-C5-O6 -115°; O1-S2-C12-C13 50°	0.120

## O=S(=O)(N[C@@H]1O[C@@H]2NCC[C@H]12)[C@H]1C[C@@H]2CCNC[C@@H]2S1

conformer	shape	ΔE (eV)
1	O1-S2-N4-C5 -50°; S2-N4-C5-O6 -84°; O1-S2-C12-C13 177°; C13 on C14 equatorial; S20 on C19 axial	0.000
2	O1-S2-N4-C5 180°; S2-N4-C5-O6 -80°; O1-S2-C12-C13 -50°; C13 on C14 equatorial; S20 on C19 axial	0.093
3	O1-S2-N4-C5 -148°; S2-N4-C5-O6 -163°; O1-S2-C12-C13 -47°; C13 on C14 equatorial; S20 on C19 axial	0.233
4	O1-S2-N4-C5 -42°; S2-N4-C5-O6 -105°; O1-S2-C12-C13 -66°; C13 on C14 equatorial; S20 on C19 axial	0.262
5	O1-S2-N4-C5 -141°; S2-N4-C5-O6 -168°; O1-S2-C12-C13 75°; C13 on C14 axial; S20 on C19 equatorial	0.296